**Reaction enthalpies from bond strengths (computed, isolated molecules, 298.15 K, bond dissociation enthalpies in kJ/mol, ±2 kJ/mol)**

FC(F)c1nnsn1 + chloromethane (CCl) → CC(F)F + Clc1nnsn1
Broken: C-C in FC(F)c1nnsn1 444.0, C-Cl in chloromethane (CCl) 349.7
Formed: C-C in CC(F)F 406.2, C-Cl in Clc1nnsn1 405.5
ΔH = 793.7 - 811.7 = -18.0 kJ/mol

FC(F)(F)OC1CCC(C2CO2)CC1 + hydrogen ([H][H]) → oxiranylcyclohexane (C1CCC(C2CO2)CC1) + OC(F)(F)F
Broken: C-O in FC(F)(F)OC1CCC(C2CO2)CC1 418.9, H-H in hydrogen ([H][H]) 435.4
Formed: C-H in oxiranylcyclohexane (C1CCC(C2CO2)CC1) 414.6, O-H in OC(F)(F)F 500.1
ΔH = 854.3 - 914.7 = -60.4 kJ/mol

NCNC(=O)Nc1ccc(N)cc1 + hydrogen ([H][H]) → NCN + Nc1ccc(NC=O)cc1
Broken: N-C in NCNC(=O)Nc1ccc(N)cc1 395.6, H-H in hydrogen ([H][H]) 435.4
Formed: N-H in NCN 417.7, C-H in Nc1ccc(NC=O)cc1 392.4
ΔH = 831.0 - 810.1 = 20.9 kJ/mol

NC(N)C(=O)OCBr + hydrogen peroxide (OO) → NC(N)C(=O)O + OOCBr
Broken: C-O in NC(N)C(=O)OCBr 397.9, O-O in hydrogen peroxide (OO) 209.5
Formed: C-O in NC(N)C(=O)O 458.7, O-O in OOCBr 183.8
ΔH = 607.4 - 642.5 = -35.1 kJ/mol